Distorted molecules, calculated positions (Å), relaxed positions (Å), forces (eV/Å, ±0.009) and work on the way back, half of force times distance (eV). Atoms in the order of the SMILES, hydrogens last

CC/C=C/C(=O)OCOC

atom	x (Å)	y (Å)	z (Å)	x0 (Å)	y0 (Å)	z0 (Å)	Fx (eV/Å)	Fy (eV/Å)	Fz (eV/Å)	work (eV)
C1	2.795	0.686	-2.211	2.806	0.719	-2.224	-0.298	2.402	-1.939	0.051
C2	1.407	0.433	-2.803	1.432	0.437	-2.807	1.785	-0.295	-0.785	0.023
C3	0.350	0.372	-1.814	0.320	0.352	-1.813	-2.579	-0.881	-1.368	0.047
C4	0.447	0.478	-0.516	0.444	0.492	-0.491	0.558	0.378	2.329	0.031
C5	-0.727	0.349	0.383	-0.743	0.371	0.379	-1.159	-0.055	-0.219	0.009
O6	-1.866	0.170	0.000	-1.874	0.185	0.006	0.560	0.037	0.057	-0.002
O7	-0.419	0.461	1.700	-0.383	0.495	1.678	2.068	0.135	-1.813	0.059
C8	-1.418	0.371	2.648	-1.426	0.396	2.659	-0.128	2.111	1.243	0.034
O9	-1.439	-0.817	3.256	-1.454	-0.847	3.253	-0.783	-2.663	-0.110	0.046
C10	-2.018	-1.859	2.398	-1.996	-1.865	2.425	-0.123	0.315	2.246	0.028
H11	3.085	-0.033	-1.544	3.099	-0.058	-1.519	0.608	-1.954	1.694	0.050
H12	3.569	0.751	-2.991	3.555	0.757	-3.011	-0.374	-0.125	0.143	0.001
H13	2.824	1.653	-1.695	2.822	1.673	-1.697	-0.079	-0.174	-0.033	-0.002
H14	1.459	-0.495	-3.407	1.449	-0.501	-3.370	-0.304	0.260	0.408	0.008
H15	1.174	1.199	-3.536	1.169	1.204	-3.541	-0.081	0.252	-0.110	0.001
H16	-0.673	0.160	-2.214	-0.674	0.157	-2.199	0.824	0.226	0.378	0.002
H17	1.388	0.692	-0.025	1.388	0.685	-0.005	-0.030	-0.094	-0.004	0.000
H18	-2.341	0.658	2.186	-2.373	0.642	2.179	-0.781	0.010	-0.221	0.013
H19	-1.129	1.106	3.424	-1.159	1.110	3.429	-0.259	-0.320	-0.424	0.002
H20	-2.982	-1.538	2.042	-2.969	-1.568	2.031	-0.308	0.131	-0.205	-0.003
H21	-2.127	-2.759	3.019	-2.100	-2.747	3.049	0.031	0.453	-0.104	0.002
H22	-1.372	-2.085	1.603	-1.331	-2.089	1.590	0.852	-0.147	-1.161	0.025

Sum of the work: 0.426 eV. Energy above the relaxed shape: 0.415 eV

CC(=O)C[C@H]1N[C@H]1NC(C)=O

atom	x (Å)	y (Å)	z (Å)	x0 (Å)	y0 (Å)	z0 (Å)	Fx (eV/Å)	Fy (eV/Å)	Fz (eV/Å)	work (eV)
C1	0.346	3.135	0.064	0.283	3.177	0.179	1.305	3.939	0.880	0.092
C2	0.756	1.852	0.421	0.714	1.768	0.445	-5.683	1.210	4.140	0.118
O3	1.519	1.345	-0.220	1.585	1.224	-0.203	7.621	-6.204	-4.918	0.585
C4	-0.092	1.050	1.507	0.001	1.035	1.569	7.272	-3.012	-3.793	0.243
C5	-1.320	0.559	1.099	-1.258	0.340	1.082	1.802	-5.371	-7.892	0.711
N6	-1.607	0.332	-0.586	-1.634	0.562	-0.333	1.105	2.464	2.599	0.597
C7	-1.060	-0.849	0.098	-1.195	-0.766	0.109	-11.717	3.177	2.611	0.937
N8	0.071	-1.222	-0.412	0.042	-1.246	-0.386	-12.976	-16.041	1.106	0.395
C9	0.157	-2.438	-0.839	0.141	-2.484	-0.943	-0.496	-8.064	-5.292	0.465
C10	1.558	-2.835	-1.577	1.505	-2.834	-1.478	-0.564	2.849	3.442	0.187
O11	-0.828	-3.315	-1.000	-0.795	-3.264	-0.994	3.787	4.120	1.591	0.172
H12	0.861	3.716	-0.762	0.811	3.576	-0.681	-1.011	-1.178	1.078	0.151
H13	-0.647	2.969	0.125	-0.792	3.183	-0.005	-4.004	0.242	-1.551	0.417
H14	0.347	3.620	1.017	0.474	3.795	1.058	0.702	1.487	0.659	0.188
H15	-0.328	1.534	2.255	-0.261	1.750	2.349	-1.567	5.904	7.454	0.935
H16	0.767	0.353	2.000	0.688	0.301	1.992	-2.047	0.595	-1.435	0.071
H17	-2.184	0.322	1.538	-2.062	0.296	1.806	-2.750	-0.128	2.355	0.149
H18	-2.578	0.640	-0.462	-2.640	0.582	-0.445	0.076	-1.440	-0.618	0.034
H19	-2.033	-1.545	0.221	-1.927	-1.557	0.166	3.444	0.542	-0.032	0.180
H20	0.594	-0.650	-0.417	0.823	-0.607	-0.434	16.912	16.294	-0.880	2.294
H21	1.476	-3.255	-2.527	1.406	-3.095	-2.529	-0.892	0.890	-2.284	0.105
H22	1.988	-3.734	-1.215	1.869	-3.712	-0.951	0.422	-0.567	1.863	0.215
H23	2.254	-1.932	-1.368	2.223	-2.024	-1.371	-0.740	-1.713	-1.080	0.092

Sum of the work: 9.335 eV. Energy above the relaxed shape: 9.140 eV

OCCCC=C=CC(F)(F)F

atom	x (Å)	y (Å)	z (Å)	x0 (Å)	y0 (Å)	z0 (Å)	Fx (eV/Å)	Fy (eV/Å)	Fz (eV/Å)	work (eV)
O1	-0.419	-1.759	-0.976	-0.499	-1.792	-1.002	-2.099	-0.443	1.012	0.078
C2	0.951	-1.678	-0.580	0.859	-1.628	-0.618	-2.064	0.507	1.082	0.087
C3	1.542	-0.661	-1.495	1.485	-0.610	-1.546	2.706	-0.174	-1.869	-0.034
C4	0.948	0.716	-1.476	0.759	0.738	-1.517	-6.597	-2.120	-1.746	0.636
C5	0.829	1.297	-0.186	0.770	1.344	-0.140	1.753	1.304	2.003	0.025
C6	-0.178	1.510	0.569	-0.296	1.450	0.605	-5.792	-0.820	2.514	0.412
C7	-1.433	1.483	1.216	-1.380	1.517	1.332	5.863	-1.643	-1.065	0.066
C8	-1.781	0.427	2.213	-1.812	0.392	2.211	-1.745	-1.737	-0.393	0.058
F9	-3.048	-0.070	1.878	-3.039	-0.037	1.882	1.070	0.803	0.404	0.019
F10	-1.886	0.826	3.491	-1.871	0.766	3.496	0.260	0.199	-0.691	-0.006
F11	-1.012	-0.675	2.201	-0.994	-0.664	2.142	0.269	0.815	-0.068	0.009
H12	-0.999	-2.278	-0.344	-0.970	-2.215	-0.282	1.514	1.021	-1.013	0.023
H13	1.046	-1.228	0.455	0.922	-1.282	0.415	-0.083	-1.124	-0.745	0.050
H14	1.230	-2.723	-0.703	1.397	-2.577	-0.695	1.461	0.424	0.350	0.154
H15	2.600	-0.515	-1.131	2.534	-0.482	-1.266	-0.541	-0.513	-0.814	0.064
H16	1.494	-1.033	-2.571	1.467	-0.996	-2.566	0.465	0.390	1.361	0.004
H17	-0.273	0.568	-1.877	-0.269	0.597	-1.842	3.251	0.282	1.040	0.029
H18	1.235	1.497	-2.098	1.245	1.425	-2.212	1.546	0.622	-1.670	0.081
H19	1.745	1.712	0.206	1.720	1.670	0.270	0.516	0.018	0.309	0.003
H20	-1.943	2.357	1.291	-2.028	2.382	1.335	-1.756	2.191	0.001	0.102

Sum of the work: 1.860 eV. Energy above the relaxed shape: 1.996 eV

C/C(=C\CN)Oc1ccccc1

atom	x (Å)	y (Å)	z (Å)	x0 (Å)	y0 (Å)	z0 (Å)	Fx (eV/Å)	Fy (eV/Å)	Fz (eV/Å)	work (eV)
C1	0.738	1.675	0.839	0.798	1.543	0.843	12.252	-19.018	-10.299	1.602
C2	0.164	0.198	1.157	0.135	0.216	1.020	3.487	6.228	-5.708	0.396
C3	-0.847	0.038	1.879	-0.868	-0.110	1.836	-1.913	-1.916	1.218	0.136
C4	-1.569	0.845	2.773	-1.553	0.799	2.811	4.683	-0.558	3.532	0.117
N5	-1.244	0.530	4.208	-1.300	0.478	4.219	-6.768	-2.966	0.126	0.267
O6	0.676	-0.692	0.303	0.740	-0.812	0.303	1.478	-3.449	-1.801	0.254
C7	0.615	-0.829	-1.148	0.634	-0.778	-1.064	-2.949	4.264	4.370	0.264
C8	1.569	-1.375	-1.829	1.585	-1.503	-1.777	4.597	-4.531	7.767	0.529
C9	1.465	-1.492	-3.099	1.513	-1.548	-3.161	4.966	-3.717	-7.107	0.444
C10	0.575	-0.874	-3.811	0.505	-0.870	-3.840	-6.155	3.506	-3.532	0.274
C11	-0.531	-0.072	-3.071	-0.438	-0.152	-3.118	3.873	-2.743	-8.590	0.492
C12	-0.376	-0.110	-1.832	-0.385	-0.104	-1.728	-3.063	2.192	10.126	0.547
H13	0.417	2.202	1.354	0.310	2.319	1.423	-9.221	15.667	14.286	1.903
H14	1.906	1.452	1.157	1.839	1.468	1.157	-2.599	1.100	-0.855	0.096
H15	0.754	1.849	-0.175	0.793	1.840	-0.205	-0.301	0.567	-2.016	0.022
H16	-1.145	-0.925	1.854	-1.180	-1.149	1.829	-1.349	-3.378	0.041	0.401
H17	-2.501	0.628	2.726	-2.631	0.752	2.659	-6.240	-0.694	-0.783	0.389
H18	-1.331	1.811	2.623	-1.263	1.835	2.648	0.212	3.572	-0.313	0.046
H19	-0.321	0.486	4.294	-0.301	0.451	4.383	4.785	-0.668	0.652	0.089
H20	-1.712	-0.538	4.454	-1.643	-0.451	4.428	2.122	3.935	-0.930	0.256
H21	2.301	-2.088	-1.217	2.362	-2.019	-1.233	-1.193	1.984	-1.390	0.043
H22	2.318	-2.127	-3.635	2.253	-2.113	-3.712	-2.008	1.386	0.957	0.038
H23	0.414	-0.899	-4.966	0.456	-0.905	-4.919	0.797	-0.209	2.318	0.072
H24	-1.159	0.424	-3.748	-1.229	0.375	-3.634	-1.209	0.769	-0.006	0.023
H25	-1.131	0.462	-1.058	-1.130	0.440	-1.164	1.716	-1.322	-2.061	0.125

Sum of the work: 8.825 eV. Energy above the relaxed shape: 8.246 eV

N#CC[C@H](N)CCF

atom	x (Å)	y (Å)	z (Å)	x0 (Å)	y0 (Å)	z0 (Å)	Fx (eV/Å)	Fy (eV/Å)	Fz (eV/Å)	work (eV)
N1	1.054	3.064	-0.193	0.991	3.087	-0.194	4.139	4.323	2.330	-0.082
C2	0.350	2.305	-0.593	0.268	2.286	-0.611	-2.965	-2.644	-1.718	0.162
C3	-0.546	1.334	-0.997	-0.636	1.231	-1.066	-0.752	-5.514	-2.950	0.420
C4	-0.619	0.012	0.008	-0.579	0.011	-0.126	2.752	-0.858	-7.186	0.537
N5	-0.920	0.251	1.299	-0.970	0.302	1.243	-2.990	3.203	2.911	0.075
C6	0.844	-0.604	-0.213	0.810	-0.615	-0.128	-0.564	-0.355	2.661	0.125
C7	0.778	-2.034	0.489	0.824	-1.971	0.529	4.157	4.825	4.096	0.330
F8	0.001	-2.783	-0.133	0.054	-2.853	-0.228	-4.171	-4.322	-4.231	0.242
H9	-0.352	0.860	-2.141	-0.363	0.947	-2.083	0.102	1.412	3.034	0.149
H10	-1.553	1.556	-1.104	-1.648	1.635	-1.092	-1.793	1.603	0.083	0.149
H11	-1.318	-0.690	-0.554	-1.285	-0.720	-0.522	0.541	0.896	1.080	0.013
H12	-1.985	0.591	1.311	-1.943	0.568	1.302	2.972	-0.893	0.367	0.071
H13	-0.366	1.124	1.529	-0.422	1.067	1.618	-0.863	-1.253	0.407	0.078
H14	1.151	-0.767	-1.282	1.178	-0.714	-1.151	-0.457	0.503	1.038	0.075
H15	1.554	0.128	0.367	1.505	0.042	0.405	-0.900	-1.570	-1.230	0.066
H16	1.804	-2.452	0.522	1.832	-2.380	0.580	-0.403	0.064	0.168	0.002
H17	0.326	-1.979	1.533	0.387	-1.929	1.525	1.196	0.582	-0.860	0.054

Sum of the work: 2.465 eV. Energy above the relaxed shape: 2.461 eV